Conformers, computed (isolated molecules, atoms numbered as in the SMILES, hydrogens last, from a machine-learned potential, ±0.4 kJ/mol)

CC[C@@H]1COC(=O)[C@H]1c1ccco1:

conformer: shape | ΔE (kJ/mol)
- 1: C1-C2-C3-C4 -63°; C6-C8-C9-C10 4° | 0.0
- 2: C1-C2-C3-C4 -63°; C6-C8-C9-C10 -115° | 0.3
- 3: C1-C2-C3-C4 -174°; C6-C8-C9-C10 -106° | 0.8
- 4: C1-C2-C3-C4 -72°; C6-C8-C9-C10 -7° | 2.9
- 5: C1-C2-C3-C4 -175°; C6-C8-C9-C10 51° | 4.1

CN(C)[C@@H]1C(=O)OC[C@@H]1B(O)O:

- 1: C1-N2-C4-C5 -78°; C8-C9-B10-O11 57°; C9-B10-O11-H23 -180°; C9-B10-O12-H24 6°; hydrogen bond O12-H···N2 1.85 Å | 0.0
- 2: C1-N2-C4-C5 -82°; C8-C9-B10-O11 -16°; C9-B10-O11-H23 -179°; C9-B10-O12-H24 176° | 29.5
- 3: C1-N2-C4-C5 -59°; C8-C9-B10-O11 140°; C9-B10-O11-H23 179°; C9-B10-O12-H24 -176° | 36.5

CN(C)[C@@H]1C(=O)OC[C@H]1B(O)O:

- 1: C1-N2-C4-C5 -76°; C8-C9-B10-O11 155°; C9-B10-O11-H23 -3°; C9-B10-O12-H24 -179°; hydrogen bond O11-H···N2 2.02 Å | 0.0
- 2: C1-N2-C4-C5 -171°; C8-C9-B10-O11 -117°; C9-B10-O11-H23 180°; C9-B10-O12-H24 1° | 30.6
- 3: C1-N2-C4-C5 50°; C8-C9-B10-O11 -119°; C9-B10-O11-H23 -178°; C9-B10-O12-H24 179° | 30.9
- 4: C1-N2-C4-C5 -74°; C8-C9-B10-O11 147°; C9-B10-O11-H23 177°; C9-B10-O12-H24 -177° | 38.1